Calculated conformers of OC(O)(Br)Cc1cccs1 (isolated molecules, atoms numbered as in the SMILES, hydrogens last, machine-learned potential, ±0.4 kJ/mol)

conformer: shape, relative energy (kJ/mol)
1: H11-O1-C2-O3 -48°; O1-C2-O3-H12 179°; O1-C2-C5-C6 176°; C2-C5-C6-C7 99°, 0.00
2: H11-O1-C2-O3 -177°; O1-C2-O3-H12 47°; O1-C2-C5-C6 -56°; C2-C5-C6-C7 -103°, 0.08
3: H11-O1-C2-O3 49°; O1-C2-O3-H12 177°; O1-C2-C5-C6 -171°; C2-C5-C6-C7 82°, 0.26
4: H11-O1-C2-O3 77°; O1-C2-O3-H12 46°; O1-C2-C5-C6 54°; C2-C5-C6-C7 -94°, 6.77
5: H11-O1-C2-O3 -47°; O1-C2-O3-H12 -75°; O1-C2-C5-C6 67°; C2-C5-C6-C7 -82°, 8.41